Reaction thermochemistry, calculated (gas phase, 298.15 K, ±0.4 to 1 kcal/mol)

reaction: type; ΔH (kcal/mol); ΔG (kcal/mol)
- C#CCC(=O)OC(C)Cc1ccc(OC)cc1 + O[N+](=O)[O-] → C#CCC(=O)OC(C)Cc1ccc(OC)cc1[N+](=O)[O-] + O: nitration of the aromatic ring with nitric acid; -29.6; -26.9
- C#CCC(=O)OC(C)Cc1ccc(OC)cc1 + ClCl → C#CC(Cl)C(=O)OC(C)Cc1ccc(OC)cc1 + Cl: chlorination of a saturated carbon; -22.8; -22.1
- C#CCC(=O)OC(C)Cc1ccc(OC)cc1 + ClCl → C#CCC(=O)OC(C)Cc1ccc(OC)c(Cl)c1 + Cl: chlorination of the aromatic ring; -28.0; -27.1
- C#CCC(=O)OC(C)Cc1ccc(OC)cc1 + ClCl → C#CCC(=O)OC(CCl)Cc1ccc(OC)cc1 + Cl: chlorination of a saturated carbon; -27.2; -26.7
- CSCC(=O)C=CCOC(C)=O + BrBr → CSCC(=O)C(Br)C(Br)COC(C)=O: addition of bromine to the C=C bond; -24.4; -11.7
- CSCC(=O)C=CCOC(C)=O + [H][H] → CSCC(O)C=CCOC(C)=O: hydrogenation of the C=O bond; -13.5; -3.6
- CSCC(=O)C=CCOC(C)=O + O → CSCC(=O)C(O)CCOC(C)=O: addition of water to the C=C bond; -12.0; 0.3
- CSCC(=O)C=CCOC(C)=O + Br → CSCC(=O)CC(Br)COC(C)=O: addition of hydrogen bromide to the C=C bond; -16.2; -4.6
- CCC(=O)CCOC + CO → CCC(O)(CCOC)OC: addition of methanol to the carbonyl group; -7.4; 6.8
- CCC(=O)CCOC + O → CCC(O)(O)CCOC: hydration of the carbonyl group; -7.3; 5.2
- CCC(=O)CCOC + C → CCC(=O)CC + COC: exchange of groups with methane; 5.5; 3.9
- CCC(=O)CCOC + C → CCC(C)=O + CCOC: exchange of groups with methane; 2.5; -0.2
- N#CC(N)(CC1CO1)c1ccc(Cl)cc1 + O → NC(=O)C(N)(CC1CO1)c1ccc(Cl)cc1: addition of water to the C≡N bond; -19.9; -7.6
- N#CC(N)(CC1CO1)c1ccc(Cl)cc1 + ClCl → N#CC(N)(CC1OC1Cl)c1ccc(Cl)cc1 + Cl: chlorination of a saturated carbon; -29.7; -29.2
- N#CC(N)(CC1CO1)c1ccc(Cl)cc1 + C → CC#N + NC(CC1CO1)c1ccc(Cl)cc1: exchange of groups with methane; 1.5; -0.2
- N#CC(N)(CC1CO1)c1ccc(Cl)cc1 + C → C#N + CC(N)(CC1CO1)c1ccc(Cl)cc1: exchange of groups with methane; 7.9; 7.8
- FC(F)(F)c1ccc(C2C=CC2)cc1 + BrBr → FC(F)(F)c1ccc(C2CC(Br)C2Br)cc1: addition of bromine to the C=C bond; -34.6; -22.6
- FC(F)(F)c1ccc(C2C=CC2)cc1 + Br → FC(F)(F)c1ccc(C2CC(Br)C2)cc1: addition of hydrogen bromide to the C=C bond; -21.9; -10.5
- FC(F)(F)c1ccc(C2C=CC2)cc1 + ClCl → FC(F)(F)c1ccc(C2C=CC2Cl)cc1 + Cl: chlorination of a saturated carbon; -30.7; -30.0
- FC(F)(F)c1ccc(C2C=CC2)cc1 + Cl → FC(F)(F)c1ccc(C2CCC2Cl)cc1: addition of hydrogen chloride to the C=C bond; -20.7; -9.7
- CCC1CCC(N(C)C)CC1OC + ClCl → CCC1(Cl)CCC(N(C)C)CC1OC + Cl: chlorination of a saturated carbon; -31.3; -30.5
- CCC1CCC(N(C)C)CC1OC + C → CC + COC1CC(N(C)C)CCC1C: exchange of groups with methane; 2.2; 1.0
- CCC1CCC(N(C)C)CC1OC + ClCl → CCC1CCC(Cl)(N(C)C)CC1OC + Cl: chlorination of a saturated carbon; -37.4; -37.1
- CC(C)(C)C(N)C(=O)NCC(F)(F)F + ClCl → CC(C)(CCl)C(N)C(=O)NCC(F)(F)F + Cl: chlorination of a saturated carbon; -28.5; -27.5
- CC(C)(C)C(N)C(=O)NCC(F)(F)F + C → CC(C)C + CC(N)C(=O)NCC(F)(F)F: exchange of groups with methane; 3.3; 0.4
- CC(C)(C)C(N)C(=O)NCC(F)(F)F + ClCl → CC(C)(C)C(N)C(=O)NC(Cl)C(F)(F)F + Cl: chlorination of a saturated carbon; -26.4; -25.6
- CC(C)(C)C(N)C(=O)NCC(F)(F)F + O → CC(C)(C)C(N)C(=O)O + NCC(F)(F)F: hydrolysis of the C(=O)-N bond; 5.8; 3.7
- C#CC(C)=S + [H][H] → C=CC(C)=S: hydrogenation of the C#C bond to C=C; -44.5; -35.3
- C#CC(C)=S + C → C#C + CC(C)=S: exchange of groups with methane; 4.9; 5.0
- C#CC(C)=S + ClCl → C#CC(=S)CCl + Cl: chlorination of a saturated carbon; -24.4; -24.1